**Car of single atoms of Si, Si26, calculated**

Start (Å):
Si (-7.19, 0.01, -0.04); Si (-5.04, 0.08, 0.04); Si (-2.94, 0.04, 0.10); Si (-0.77, -0.04, 0.00); Si (1.33, 0.06, 0.05); Si (3.26, 0.04, 0.02); Si (5.53, -0.03, 0.07); Si (7.12, 0.33, -0.00); Si (7.12, 2.56, 0.04); Si (5.46, 2.91, -0.02); Si (3.53, 3.11, 0.06); Si (2.44, 5.02, 0.05); Si (0.80, 5.74, -0.02); Si (-1.39, 5.68, 0.13); Si (-2.98, 5.25, -0.01); Si (-4.12, 3.41, -0.09); Si (-5.77, 2.91, -0.15); Si (-7.15, 2.07, -0.10); Si (-2.23, -2.13, 0.00); Si (-6.37, -2.24, -0.07); Si (-5.27, -3.96, -0.06); Si (-3.22, -3.90, 0.02); Si (6.29, -2.15, 0.02); Si (2.16, -2.20, 0.03); Si (3.22, -3.89, -0.01); Si (5.26, -3.81, -0.01)

Relaxed: Si26
Energy released: 1134 kcal/mol, ±2%

Relaxed positions (Å):
Si (-5.01, 0.26, 3.06); Si (-4.31, 0.99, 1.00); Si (-2.10, 0.44, 0.31); Si (-2.33, -1.38, -1.10); Si (-0.59, -0.15, -2.17); Si (1.17, 0.55, -0.72); Si (1.87, -1.11, 0.73); Si (4.33, -0.80, 0.40); Si (4.77, 1.49, 0.21); Si (3.00, 1.13, 1.79); Si (1.41, 2.49, 0.45); Si (0.61, 4.01, -1.24); Si (0.39, 2.18, -2.73); Si (-1.88, 1.74, -3.11); Si (-1.50, 3.01, -1.12); Si (-0.52, 1.82, 1.58); Si (-2.51, 2.87, 1.05); Si (-4.64, 3.04, 2.00); Si (-1.59, -1.96, 1.12); Si (-2.91, -0.66, 2.55); Si (-0.66, -0.14, 2.83); Si (0.45, -2.14, 2.33); Si (3.13, -2.12, -1.06); Si (1.47, 0.06, -3.20); Si (3.55, -1.10, -3.37); Si (3.48, 0.36, -1.55)

* * *

**Cube of single atoms of O, O19**

Start (Å):
O (0.03, -0.02, 0.06); O (1.35, -0.02, 0.04); O (2.61, -0.01, 0.09); O (2.85, 1.17, -0.06); O (2.68, 2.49, -0.04); O (1.67, 2.78, 0.02); O (0.51, 2.77, 0.05); O (-0.06, 1.96, -0.02); O (0.05, 0.11, 1.99); O (1.89, -0.00, 2.79); O (2.71, 0.51, 2.73); O (2.78, 1.73, 2.76); O (2.47, 2.78, 2.75); O (1.23, 2.85, 2.81); O (0.04, 2.57, 2.79); O (-0.01, 1.38, 2.77); O (2.80, 0.04, 1.47); O (2.75, 2.77, 1.42); O (0.02, 2.89, 1.34)

Relaxed: 2 O3, 6 O2 and O
Energy released: 7650 kJ/mol, ±2%

Heated to 2200 K, 1.5 ps at each temperature: 3 O3 and 5 O2 (oxygen)

* * *

**Fish of single atoms of Br and K, K9Br5**

Start (Å):
K (6.12, 1.35, -0.02); Br (3.20, 2.73, 0.12); K (0.55, 4.16, 0.03); Br (-2.01, 2.69, -0.06); K (-4.24, 0.59, -0.01); Br (-6.56, -1.36, 0.02); K (-8.81, -3.08, -0.04); Br (-8.69, -0.09, -0.02); K (-8.72, 3.19, 0.04); K (-6.55, 1.34, -0.00); K (-1.92, -2.77, 0.05); Br (0.56, -4.05, 0.03); K (3.14, -2.68, 0.09); K (5.86, -1.30, 0.03)

Relaxed: K9Br5
Energy released: 859 kJ/mol, ±2%

Heated to 2200 K, 1.5 ps at each temperature: K8Br5 and K

* * *

**Fish of single atoms of Mg and O, Mg7O8**

Start (Å):
O 5.36 -0.01 0.03
Mg 3.74 0.91 0.01
O 1.94 1.60 0.08
Mg 0.28 2.61 -0.08
O -1.12 1.79 0.01
Mg -2.47 0.37 -0.07
O -4.21 -0.76 -0.04
Mg -5.39 -1.96 -0.03
O -5.48 -0.02 -0.03
Mg -5.36 1.89 0.10
O -4.07 0.86 0.00
Mg -1.24 -1.76 -0.03
O 0.37 -2.56 0.04
Mg 2.00 -1.77 -0.02
O 3.61 -0.88 0.02

Relaxed: Mg7O8
Energy released: 2116 kJ/mol, ±2%

* * *

**Spiral of single atoms of F and Li, Li14F14**

Start (Å):
Li -2.06 -0.06 -0.04
F -1.59 -2.02 -0.02
Li 0.20 -2.98 -0.05
F 2.10 -2.55 -0.05
Li 3.62 -1.14 -0.06
F 3.96 0.86 -0.06
Li 3.38 2.79 -0.01
F 1.89 4.18 0.13
Li -0.01 4.83 -0.07
F -2.02 4.71 -0.02
Li -3.77 3.86 -0.03
F -5.16 2.34 0.00
Li -5.76 0.53 0.02
F -5.78 -1.55 0.01
Li -5.25 -3.60 -0.07
F -3.95 -5.19 0.03
Li -2.32 -6.15 0.04
F -0.30 -6.78 -0.01
Li 1.82 -6.80 0.01
F 3.72 -6.18 -0.04
Li 5.44 -5.10 -0.00
F 6.68 -3.55 0.00
Li 7.62 -1.75 0.01
F 7.81 0.30 -0.07
Li 7.75 2.36 -0.03
F 6.92 4.39 0.04
Li 5.82 6.03 0.02
F 4.53 7.40 -0.00

Relaxed: Li14F14
Energy released: 1394 kJ/mol, ±2%

Relaxed positions (Å):
Li -0.30 1.01 -0.02
F -0.65 -0.76 0.01
Li 0.18 -2.27 -0.01
F 1.94 -2.45 -0.04
Li 3.39 -1.52 -0.07
F 4.05 0.14 -0.03
Li 2.93 1.63 0.03
F 1.20 1.99 -0.03
Li 0.77 3.88 -0.10
F -0.94 4.18 -0.25
Li -2.22 3.15 -0.15
F -2.09 1.45 -0.01
Li -2.43 -0.32 0.02
F -3.75 -1.43 0.03
Li -4.10 -3.07 0.03
F -3.35 -4.60 0.03
Li -1.69 -4.83 0.01
F -0.14 -4.08 -0.01
Li 1.67 -4.25 -0.04
F 3.14 -5.14 -0.07
Li 4.50 -4.16 -0.10
F 4.94 -2.48 -0.12
Li 5.79 -0.93 -0.09
F 6.80 0.42 0.06
Li 5.46 1.47 0.13
F 4.32 2.81 0.20
Li 3.72 4.43 0.22
F 2.16 4.91 0.04

* * *

**Stick-man of single atoms of H and N, H10N10**

Start (Å):
N (0.98, -0.02, 0.04); N (0.55, 0.91, -0.01); H (-0.54, 0.89, -0.01); N (-1.04, -0.05, 0.00); H (-0.44, -0.93, -0.07); N (0.66, -0.95, 0.02); H (-0.03, -2.02, -0.03); H (0.01, -3.09, 0.02); N (0.10, -4.08, 0.02); N (-2.37, -0.72, -0.03); N (-1.64, -1.13, 0.03); H (-0.73, -1.70, -0.04); N (1.60, -0.73, 0.04); H (2.40, -0.18, 0.05); H (-1.81, -6.78, -0.11); N (-1.15, -6.01, -0.04); H (-0.69, -5.37, 0.01); H (0.70, -5.27, -0.04); N (1.21, -6.04, 0.03); H (1.73, -6.82, 0.03)

Relaxed: H2N4, H4N2, 2 HN, H2 and N2 (nitrogen)
Energy released: 1749 kcal/mol, ±2%

Heated to 2200 K, 1.5 ps at each temperature: H2N4, H4N2, H2N2, H2 and N2 (nitrogen)